Reaction enthalpies from bond strengths (computed, isolated molecules, 298.15 K, bond dissociation enthalpies in kJ/mol, ±2 kJ/mol):

CC(=O)c1cc[nH]n1 + chlorine (ClCl) -> hydrogen chloride (Cl) + CC(=O)c1cc(Cl)[nH]n1
Broken: H-C in CC(=O)c1cc[nH]n1 501.4, Cl-Cl in chlorine (ClCl) 242.0
Formed: H-Cl in hydrogen chloride (Cl) 431.1, C-Cl in CC(=O)c1cc(Cl)[nH]n1 420.1
ΔH = 743.4 - 851.2 = -107.8 kJ/mol

C#CCSCC(C)C + hydrogen ([H][H]) -> C#CCS + isobutane (CC(C)C)
Broken: S-C in C#CCSCC(C)C 317.8, H-H in hydrogen ([H][H]) 435.4
Formed: S-H in C#CCS 366.5, C-H in isobutane (CC(C)C) 425.8
ΔH = 753.2 - 792.3 = -39.1 kJ/mol

CCCC(C)(C)C#N + chloromethane (CCl) -> methane (C) + CC(Cl)CC(C)(C)C#N
Broken: H-C in CCCC(C)(C)C#N 412.3, C-Cl in chloromethane (CCl) 349.7
Formed: H-C in methane (C) 438.0, C-Cl in CC(Cl)CC(C)(C)C#N 348.1
ΔH = 762.0 - 786.1 = -24.1 kJ/mol

C#CC(C)(C)CC(C)(C)C + chloromethane (CCl) -> CCC(C)(C)C + C#CC(C)(C)Cl
Broken: C-C in C#CC(C)(C)CC(C)(C)C 299.5, C-Cl in chloromethane (CCl) 349.7
Formed: C-C in CCC(C)(C)C 373.2, C-Cl in C#CC(C)(C)Cl 295.4
ΔH = 649.2 - 668.6 = -19.4 kJ/mol

COc1cncc(F)c1 + water (O) -> methanol (CO) + Oc1cncc(F)c1
Broken: C-O in COc1cncc(F)c1 277.0, O-H in water (O) 496.4
Formed: C-O in methanol (CO) 384.1, O-H in Oc1cncc(F)c1 371.2
ΔH = 773.4 - 755.3 = 18.1 kJ/mol

hydroxymethylcyclobutane (OCC1CCC1) + hydrogen peroxide (OO) -> water (O) + OOCC1CCC1
Broken: H-O in hydroxymethylcyclobutane (OCC1CCC1) 436.2, O-O in hydrogen peroxide (OO) 209.5
Formed: H-O in water (O) 496.4, O-O in OOCC1CCC1 181.0
ΔH = 645.7 - 677.4 = -31.7 kJ/mol